Tautomers, calculated (gas phase, 298.15 K, from a machine-learned potential, ±0.5 kcal/mol):

tautomer A	tautomer B	ΔH (A to B) (kcal/mol)	ΔG (A to B) (kcal/mol)	B at equilibrium (%)
[O-][N+](O)=C=CC(=CO)CCl	O=CC(C=C[N+](=O)[O-])CCl	-39.0	-38.6	>99
O=[N+]([O-])C=CC(=CO)CCl	O=CC(C=C[N+](=O)[O-])CCl	0.0	0.1	44
O=CC(C=C=[N+]([O-])O)CCl	O=CC(C=C[N+](=O)[O-])CCl	-37.5	-36.3	>99
OC=C(C=Cc1ccc(Cl)cc1)C=C(O)O	O=CC(C=Cc1ccc(Cl)cc1)CC(=O)O	-23.7	-24.6	>99
O=CC(C=Cc1ccc(Cl)cc1)C=C(O)O	O=CC(C=Cc1ccc(Cl)cc1)CC(=O)O	-23.5	-24.1	>99
O=C(O)CC(C=Cc1ccc(Cl)cc1)=CO	O=CC(C=Cc1ccc(Cl)cc1)CC(=O)O	-1.1	-2.3	98
OC=C(C=Cc1cccs1)CCl	O=CC(C=Cc1cccs1)CCl	-1.9	-2.4	98